Enthalpies of isomers, calculated (gas phase, 298.15 K)

**C6H12O4S (±0.5 kcal/mol)**

isomer	ΔH relative to the lowest isomer listed (kcal/mol)
O=S(=O)(O)OC1CCCCC1	0.0
CO[C@H](C[S@@](C)=O)OC(C)=O	26.2
COC[C@H](OC(C)=O)[S@](C)=O	34.6

**C4H7N3 (±0.17 kcal/mol)**

isomer	ΔH relative to the lowest isomer listed (kcal/mol)
N#C[C@H]1N[C@@H]1CN	0.0
N#C[C@H]1N[C@H]1CN	0.4

**C10H14 (±0.2 kcal/mol)**

isomer	ΔH relative to the lowest isomer listed (kcal/mol)
C#C[C@H]1CCC[C@@H](C=C)C1	0.0
C#C[C@H]1CCC[C@H](C=C)C1	0.2

**C13H12O (±0.2 kcal/mol)**

isomer	ΔH relative to the lowest isomer listed (kcal/mol)
C=C(/C=C/C#CC)Oc1ccccc1	0.0
C=C(/C=C\C#CC)Oc1ccccc1	2.8